**Enthalpies of isomers (computed, gas phase, 298.15 K)**

C12H13Cl (±0.2 kcal/mol):

isomer	enthalpy above the lowest of these (kcal/mol)
C=C(C)[C@@H]1C[C@@H]1c1ccc(Cl)cc1	0.0
C=C(C)[C@@H]1C[C@H]1c1ccc(Cl)cc1	0.4

C7H8O5 (±0.5 kcal/mol):

isomer	enthalpy above the lowest of these (kcal/mol)
COC(=O)C(=O)C(=O)CC(C)=O	20.8
CC(=O)CC(=O)C(=O)CC(=O)O	0.0
C#CCOC(=O)[C@@H](O)C(=O)OC	47.6
C#C[C@@H](O)C(=O)OCOC(C)=O	40.6

C9H21N (±0.5 kcal/mol):

isomer	enthalpy above the lowest of these (kcal/mol)
CC(C)CC(N)CC(C)C	0.0
C[C@@H](CCCN)C(C)(C)C	3.8